**Bonds broken and formed (computed, gas phase, 298.15 K, bond dissociation enthalpies in kcal/mol, machine-learned potential, ±0.5 kcal/mol)**

NCc1nc2ccc(C(=O)O)cc2[nH]1 + F → O=C(O)c1ccc2nc(F)[nH]c2c1 + CN: ΔH 17.6 kcal/mol
  broken: C-C in NCc1nc2ccc(C(=O)O)cc2[nH]1 104.0, F-H in F 136.3
  formed: C-F in O=C(O)c1ccc2nc(F)[nH]c2c1 130.0, C-H in CN 92.7

CC(C)C=C=O + CCl → C + CC(C=C=O)CCl: ΔH -4.3 kcal/mol
  broken: H-C in CC(C)C=C=O 102.3, C-Cl in CCl 83.6
  formed: H-C in C 104.7, C-Cl in CC(C=C=O)CCl 85.5

OCC1CCCC(C2CC2)N1 + N → NC1CCCC(CO)N1 + C1CC1: ΔH 8.0 kcal/mol
  broken: C-C in OCC1CCCC(C2CC2)N1 93.0, N-H in N 107.2
  formed: C-N in NC1CCCC(CO)N1 83.5, C-H in C1CC1 108.7

O=CN1CCC(C(=O)O)C1 + C → CC=O + O=C(O)C1CCNC1: ΔH 18.8 kcal/mol
  broken: C-N in O=CN1CCC(C(=O)O)C1 91.2, C-H in C 104.7
  formed: C-C in CC=O 84.4, N-H in O=C(O)C1CCNC1 92.7

COC(=O)c1cc(F)cnc1[N+](=O)[O-] + [H][H] → C + O=C(O)c1cc(F)cnc1[N+](=O)[O-]: ΔH -21.1 kcal/mol
  broken: C-O in COC(=O)c1cc(F)cnc1[N+](=O)[O-] 91.7, H-H in [H][H] 104.1
  formed: C-H in C 104.7, O-H in O=C(O)c1cc(F)cnc1[N+](=O)[O-] 112.2